# Vibrations, computed (isolated molecules, harmonic)

## c1cc2ncc(SC[N@@]3[C@@H]4CCOC[C@@H]43)cc2cn1, C14H15N3OS

Harmonic vibrations (cm^-1): 20, 29, 40, 80, 105, 125, 167, 183, 218, 269, 279, 312, 358, 364, 387, 407, 420, 462, 473, 478, 513, 522, 565, 644, 648, 657, 694, 753, 797, 805, 812, 829, 847, 876, 882, 890, 913, 942, 950, 954, 966, 981, 986, 994, 1035, 1048, 1062, 1084, 1097, 1102, 1140, 1156, 1159, 1184, 1234, 1237, 1257, 1259, 1277, 1281, 1302, 1315, 1334, 1346, 1368, 1384, 1388, 1404, 1406, 1421, 1441, 1457, 1461, 1477, 1480, 1496, 1508, 1523, 1607, 1620, 1651, 2984, 3007, 3014, 3042, 3086, 3091, 3112, 3118, 3126, 3138, 3146, 3149, 3189, 3192, 3215
Zero-point energy: 171.8 kcal/mol
Entropy at 298.15 K (vibrations below 60 cm^-1 counted as 60): 526.7 J/(mol K)
Rotational constants (GHz): 0.598, 0.195, 0.162

## c1cc2ncc3nc[nH]c3c2cn1, C9H6N4

Harmonic vibrations (cm^-1): 114, 144, 246, 247, 292, 439, 454, 468, 490, 523, 524, 613, 634, 658, 725, 735, 792, 814, 853, 868, 891, 933, 950, 965, 995, 1019, 1065, 1100, 1151, 1186, 1243, 1268, 1293, 1332, 1338, 1402, 1407, 1431, 1460, 1502, 1519, 1546, 1604, 1631, 1675, 3136, 3177, 3191, 3216, 3260, 3672
Zero-point energy: 88.9 kcal/mol
Entropy at 298.15 K (vibrations below 60 cm^-1 counted as 60): 379.3 J/(mol K)
Rotational constants (GHz): 1.935, 0.693, 0.510

## c1cc2ncc3nsnc3c2cn1, C8H4N4S

Harmonic vibrations (cm^-1): 102, 135, 226, 239, 284, 423, 431, 454, 490, 517, 562, 585, 610, 692, 737, 780, 789, 823, 846, 859, 871, 909, 954, 959, 1002, 1032, 1080, 1166, 1229, 1245, 1268, 1325, 1343, 1401, 1419, 1469, 1502, 1528, 1575, 1624, 1648, 3176, 3180, 3188, 3219
Zero-point energy: 71.3 kcal/mol
Entropy at 298.15 K (vibrations below 60 cm^-1 counted as 60): 384.9 J/(mol K)
Rotational constants (GHz): 1.782, 0.559, 0.425